Isomers (computed, gas phase, 298.15 K):

C8H12BrN (±1.9 kJ/mol)

| isomer | enthalpy above the lowest of these (kJ/mol) |
| --- | --- |
| N#CCC[C@@H](Br)C1CCC1 | 67.2 |
| C=CCCC[C@@H](Br)CC#N | 64.0 |
| C=C(C)[C@@H](Br)CCCC#N | 44.8 |
| CC(C)(C)c1ccc(Br)[nH]1 | 0.0 |

C7H11NO3 (±2 kJ/mol)

| isomer | enthalpy above the lowest of these (kJ/mol) |
| --- | --- |
| CC(=O)CCOCOCC#N | 158.2 |
| N[C@@H](C(=O)OCC=O)C1CC1 | 154.1 |
| NC(=O)/C=C/C(=O)CCCO | 59.2 |
| NC(=O)C/C=C\C(=O)CCO | 48.6 |
| CC(=O)CNC(=O)CC(C)=O | 0.0 |

C7H10N2O3 (±2 kJ/mol)

| isomer | enthalpy above the lowest of these (kJ/mol) |
| --- | --- |
| O=C1C[C@@H]([N+](=O)[O-])CN1C1CC1 | 257.8 |
| COc1ccc(NO)nc1OC | 174.7 |
| CC(=O)Oc1cc(N(C)C)no1 | 108.0 |
| C=C(C)CC(=O)O/N=C/C(N)=O | 87.6 |
| COC(=O)c1ncoc1N(C)C | 22.1 |
| COC(=O)N1CCO[C@@H](C#N)C1 | 0.0 |

C2H7P (±0.7 kJ/mol)

| isomer | enthalpy above the lowest of these (kJ/mol) |
| --- | --- |
| CCP | 18.3 |
| CPC | 0.0 |

C8H12BClF3NO4 (±1.2 kJ/mol)

| isomer | enthalpy above the lowest of these (kJ/mol) |
| --- | --- |
| CC(=O)[C@@](OC(F)(F)F)(B(O)O)[C@]1(Cl)CCNC1 | 16.7 |
| CC(=O)[C@@](OC(F)(F)F)(B(O)O)[C@@]1(Cl)CCNC1 | 0.0 |

C13H23N5O3S2Si (±1.4 kJ/mol)

| isomer | enthalpy above the lowest of these (kJ/mol) |
| --- | --- |
| C[Si](C)(C)N(O)c1nsc(C(=O)[C@@H]2CS[C@@H](C(N)=O)[C@@H](CN)C2)n1 | 13.9 |
| C[Si](C)(C)N(O)c1nsc(C(=O)[C@@H]2CS[C@@H](C(N)=O)[C@H](CN)C2)n1 | 11.4 |
| C[Si](C)(C)N(O)c1nsc(C(=O)[C@@H]2CS[C@H](C(N)=O)[C@@H](CN)C2)n1 | 5.0 |
| C[Si](C)(C)N(O)c1nsc(C(=O)[C@@H]2CS[C@H](C(N)=O)[C@H](CN)C2)n1 | 0.0 |

C8H11NO4 (±1 kJ/mol)

| isomer | enthalpy above the lowest of these (kJ/mol) |
| --- | --- |
| C=C[C@@H](N/C=C/OC(C)=O)C(=O)O | 7.3 |
| C=C[C@@H](N/C=C\OC(C)=O)C(=O)O | 0.0 |

C9H19BrSi (±2 kJ/mol)

| isomer | enthalpy above the lowest of these (kJ/mol) |
| --- | --- |
| C[Si](C)(C)[C@@H]1CCCC[C@@H]1Br | 0.4 |
| C[Si](C)(C)[C@H]1CC[C@H](Br)CC1 | 0.0 |